**Reaction enthalpies from bond strengths, computed (isolated molecules, 298.15 K, bond dissociation enthalpies in kcal/mol, machine-learned potential, ±0.5 kcal/mol)**

CP(C)COC(=O)CF + S (hydrogen sulfide) -> O=C(S)CF + CP(C)CO: ΔH 10.7 kcal/mol
  broken: C-O in CP(C)COC(=O)CF 91.9, S-H in S (hydrogen sulfide) 90.9
  formed: C-S in O=C(S)CF 75.2, O-H in CP(C)CO 96.9